Effects of one substituent, computed (isolated molecules, 298.15 K, machine-learned potential, ±0.02 eV)

**Bond dissociation enthalpy**

substituent: molecule, product, bond dissociation enthalpy (eV)
methyl: Cc1ccc(Br)[nH]1, Cc1[c]cc(Br)[nH]1 + [H], 5.172
benzyl: Brc1ccc(Cc2ccccc2)[nH]1, Brc1c[c]c(Cc2ccccc2)[nH]1 + [H], 5.172
carboxy: O=C(O)c1ccc(Br)[nH]1, O=C(O)c1[c]cc(Br)[nH]1 + [H], 5.216
ethyl: CCc1ccc(Br)[nH]1, CCc1[c]cc(Br)[nH]1 + [H], 5.171
acetoxy: CC(=O)Oc1ccc(Br)[nH]1, CC(=O)Oc1[c]cc(Br)[nH]1 + [H], 5.239

methylthio: CSc1ccncc1S(C)(=O)=O, CSc1[c]cncc1S(C)(=O)=O + [H], 4.874
H: CS(=O)(=O)c1cccnc1, CS(=O)(=O)c1c[c]cnc1 + [H], 4.934
tert-butyl: CC(C)(C)c1ccncc1S(C)(=O)=O, CC(C)(C)c1[c]cncc1S(C)(=O)=O + [H], 4.781
nitro: CS(=O)(=O)c1cnccc1[N+](=O)[O-], CS(=O)(=O)c1cnc[c]c1[N+](=O)[O-] + [H], 5.035
hydroxymethyl: CS(=O)(=O)c1cnccc1CO, CS(=O)(=O)c1cnc[c]c1CO + [H], 4.934

**Deprotonation enthalpy**

substituent: molecule, product, deprotonation enthalpy (eV)
acetamido: CCCC(=O)CNC(C)=O, CC[CH-]C(=O)CNC(C)=O, 15.372
methylthio: CCCC(=O)CSC, CC[CH-]C(=O)CSC, 15.676
tert-butyl: CCCC(=O)CC(C)(C)C, CC[CH-]C(=O)CC(C)(C)C, 15.761
methylperoxy: CCCC(=O)COOC, CC[CH-]C(=O)COOC, 15.729
hydroxymethyl: CCCC(=O)CCO, CC[CH-]C(=O)CCO, 15.420